# Conformers of O=C(N[C@@]12CCNC[C@H]1COC2)c1ccccc1, calculated (isolated molecules, atoms numbered as in the SMILES, hydrogens last, ±0.4 kJ/mol)

conformer,shape,ΔE (kJ/mol)
1,O1-C2-N3-C4 -4°; C2-N3-C4-C5 67°; O1-C2-C13-C14 -158°; N3 on C4 axial; C12 on C4 equatorial; C10 on C9 equatorial,0.0
2,O1-C2-N3-C4 -3°; C2-N3-C4-C5 66°; O1-C2-C13-C14 153°; N3 on C4 axial; C12 on C4 equatorial; C10 on C9 equatorial,0.4
3,O1-C2-N3-C4 -5°; C2-N3-C4-C5 69°; O1-C2-C13-C14 -154°; N3 on C4 axial; C12 on C4 equatorial; C10 on C9 equatorial,2.2
4,O1-C2-N3-C4 -3°; C2-N3-C4-C5 67°; O1-C2-C13-C14 153°; N3 on C4 axial; C12 on C4 equatorial; C10 on C9 equatorial,3.0
5,O1-C2-N3-C4 9°; C2-N3-C4-C5 67°; O1-C2-C13-C14 158°; hydrogen bond N3-H···N7 2.26 Å,17.6